Geometry (computed, isolated molecules, Å, at the energy minimum)

COC(=O)c1cc(-c2ccc(N)cc2)[nH]n1, C11H11N3O2

Rotational constants (GHz): 2.331, 0.195, 0.182

27
COC(=O)c1cc(-c2ccc(N)cc2)[nH]n1
C 0.59 0.37 -5.92
H -1.45 -0.63 -1.25
O 0.92 0.50 -4.54
H 0.66 1.40 4.35
H -1.20 -1.80 1.09
C -1.08 -1.24 3.15
H -1.61 -1.06 5.67
H -1.69 -2.07 3.48
C -0.02 0.05 -3.71
H -0.31 0.94 -6.15
N -0.77 -0.55 5.45
C -0.47 -0.20 -1.20
C -0.80 -1.09 1.80
H 1.45 0.77 -6.46
H -0.69 0.28 6.01
C 0.25 0.69 3.64
C 0.34 0.19 -2.29
C 0.00 -0.04 1.34
H 2.23 0.94 -0.02
C 0.52 0.85 2.29
N 1.50 0.70 -1.89
C 0.27 0.11 -0.08
N 1.43 0.65 -0.56
C -0.55 -0.36 4.09
O -1.07 -0.42 -4.08
H 1.11 1.69 1.97
H 0.43 -0.67 -6.18

COC(=O)c1cc(-c2ccncc2)n[nH]1, C10H9N3O2

Rotational constants (GHz): 2.006, 0.259, 0.230

24
COC(=O)c1cc(-c2ccncc2)n[nH]1
H -4.69 -2.54 -0.30
H -5.09 -1.33 0.94
N 3.99 2.46 -1.10
H 3.40 -0.03 1.09
H -1.04 0.57 -0.86
C 2.76 2.58 -1.59
C 0.80 -0.03 0.28
C 3.18 0.70 0.32
O -3.33 -0.98 -0.11
O -2.79 -2.47 1.48
C 1.69 1.79 -1.17
H -5.23 -0.91 -0.79
C -1.13 -1.03 0.63
H 2.61 3.33 -2.35
H 5.19 1.45 0.23
N 1.02 -0.95 1.23
N -0.16 -1.54 1.41
C 4.18 1.53 -0.16
H -0.26 -2.28 2.09
H 0.71 1.94 -1.62
C -4.68 -1.48 -0.06
C -2.49 -1.58 0.73
C -0.55 -0.04 -0.13
C 1.89 0.82 -0.19

COC(=O)c1cc(C(=O)O)n[nH]1, C6H6N2O4

Rotational constants (GHz): 2.720, 0.455, 0.391

18
COC(=O)c1cc(C(=O)O)n[nH]1
H -1.21 -2.11 0.23
H 0.86 1.52 0.57
O 0.87 1.65 3.54
O 0.42 0.64 -2.16
H 0.92 -0.28 -3.95
C -0.20 -0.39 -1.59
C 0.33 0.60 0.78
O -0.72 -1.30 -2.18
H -0.59 -0.92 4.03
O -0.16 -0.14 4.39
H -0.59 0.64 -3.97
C -0.17 -0.31 -0.12
N -0.66 -1.10 1.91
H 0.97 1.50 -3.89
C 0.28 0.61 3.37
N -0.75 -1.30 0.60
C 0.42 0.62 -3.59
C -0.00 0.06 2.03

COC(=O)c1cc(C(=O)OC)[nH]n1, C7H8N2O4

Rotational constants (GHz): 2.649, 0.345, 0.306

21
COC(=O)c1cc(C(=O)OC)[nH]n1
C -3.81 -1.89 1.63
H -1.60 0.51 -2.12
C -1.13 -0.25 -0.20
O 2.95 1.40 -1.13
H 4.68 2.22 -1.78
N -0.92 0.37 -1.39
H 0.29 -0.60 1.45
H 4.43 2.34 -0.01
O -3.39 -0.69 -0.68
C 0.07 -0.21 0.48
C -2.46 -0.78 0.09
O -2.52 -1.35 1.29
C 0.94 0.46 -0.40
H 4.90 0.79 -0.73
N 0.33 0.81 -1.54
C 4.33 1.71 -0.89
O 2.90 0.44 0.90
C 2.36 0.76 -0.13
H -3.69 -2.31 2.62
H -4.55 -1.10 1.63
H -4.10 -2.65 0.91

COC(=O)c1cc(C(C)(C)C)[nH]n1, C9H14N2O2

Rotational constants (GHz): 2.218, 0.373, 0.344

27
COC(=O)c1cc(C(C)(C)C)[nH]n1
H -5.42 -0.20 1.11
H 1.56 -1.62 -2.20
H 1.05 -1.65 1.29
H 3.98 0.50 -0.28
H 3.27 -1.24 -1.98
O -3.42 1.18 0.18
C 1.86 1.09 -1.87
H 2.40 -2.13 -0.74
C 2.32 -1.33 -1.47
O -3.47 -0.37 1.81
C -0.59 0.53 -0.31
H 3.13 -0.39 0.99
C -2.87 0.33 0.84
H 1.11 0.85 -2.62
C 1.95 0.00 -0.81
C -4.84 -0.02 2.02
H -5.18 -0.66 2.82
N 0.39 -1.00 0.89
H 1.61 2.05 -1.43
H 2.77 1.32 0.72
H -4.93 1.03 2.29
N -0.86 -0.98 1.38
C 3.02 0.38 0.22
C -1.46 -0.04 0.65
H -0.83 1.30 -1.01
C 0.61 -0.12 -0.12
H 2.82 1.19 -2.37

COC(=O)c1cc(C(F)(F)F)n[nH]1, C6H5F3N2O2

Rotational constants (GHz): 2.111, 0.371, 0.334

18
COC(=O)c1cc(C(F)(F)F)n[nH]1
F -0.35 2.01 -3.21
C 0.36 -0.04 0.31
C -0.18 0.50 -0.84
H -1.16 0.32 -1.24
N 1.61 0.47 0.42
C -0.12 -0.97 1.34
C 0.84 1.31 -1.34
O -1.37 -1.37 1.09
H -2.89 -2.53 1.73
H 2.27 0.27 1.16
F 1.78 1.79 -3.43
C -1.89 -2.30 2.06
O 0.55 -1.31 2.28
N 1.93 1.29 -0.57
H -1.27 -3.19 2.09
F 0.99 3.44 -2.31
H -1.91 -1.84 3.04
C 0.82 2.15 -2.58